Calculated reaction energies (isolated molecules, 298.15 K, from a machine-learned potential, ±3 kJ/mol)

reaction	heat of reaction (kJ/mol)
C=C(COC=CB(O)O)c1ccc(OC)cc1 + ClCl ⇌ C=C(COC=CB(O)O)c1ccc(OC)c(Cl)c1 + Cl	-110
C=C(COC=CB(O)O)c1ccc(OC)cc1 + Br ⇌ C=C(COC(Br)CB(O)O)c1ccc(OC)cc1	-65
C=C(COC=CB(O)O)c1ccc(OC)cc1 + C ⇌ C=CCOC=CB(O)O + COc1ccc(C)cc1	32
C=C(COC=CB(O)O)c1ccc(OC)cc1 + ClCl ⇌ C=C(COC=CB(O)O)c1ccc(OC)cc1Cl + Cl	-114
C=C(COC=CB(O)O)c1ccncc1 + C ⇌ C=Cc1ccncc1 + CCOC=CB(O)O	14
C=C(COC=CB(O)O)c1ccncc1 + C ⇌ C=C(C)c1ccncc1 + COC=CB(O)O	17
C=C(COC=CB(O)O)c1ccncc1 + O ⇌ OCC(COC=CB(O)O)c1ccncc1	-25
C=C(COC=CB(O)O)c1ccncc1 + BrBr ⇌ OB(O)C=COCC(Br)(CBr)c1ccncc1	-102
C=C(COC=CBr)SC + BrBr ⇌ C=C(COC(Br)C(Br)Br)SC	-113
C=C(COC=CBr)SC + O ⇌ CSC(C)(O)COC=CBr	-59
C=C(COC=CBr)SC + Cl ⇌ CSC(CCl)COC=CBr	-52
C=C(COC=CC#N)C(=O)OC + ClCl ⇌ C=C(COC=CC#N)C(=O)OCCl + Cl	-106
C=C(COC=CC#N)C(=O)OC + C=CC=C ⇌ C=C(COC1CC=CCC1C#N)C(=O)OC	-151
C=C(COC=CC#N)C(=O)OC + Br ⇌ C=C(COC(Br)CC#N)C(=O)OC	-60
C=C(COC=CC#N)C(=O)OC + O ⇌ C=C(COC=CC(N)=O)C(=O)OC	-74
C=C(COC=CC#N)OC(F)(F)F + ClCl ⇌ C=C(OC(F)(F)F)C(Cl)OC=CC#N + Cl	-115
C=C(COC=CC#N)OC(F)(F)F + C ⇌ C=COC(F)(F)F + CCOC=CC#N	7
C=C(COC=CC#N)OC(F)(F)F + O ⇌ C=C(COC=CC(N)=O)OC(F)(F)F	-74
C=C(COC=CC#N)OC(F)(F)F + [H][H] ⇌ C=C(COCCC#N)OC(F)(F)F	-103
C=C(COC=CC(C)(C)C)N(C)C + C ⇌ C=C(C)N(C)C + COC=CC(C)(C)C	16
C=C(COC=CC(C)(C)C)N(C)C + O ⇌ CN(C)C(C)(O)COC=CC(C)(C)C	-51
C=C(COC=CC(C)(C)C)N(C)C + ClCl ⇌ C=C(COC=CC(C)(C)CCl)N(C)C + Cl	-121
C=C(COC=CC(C)(C)C)N(C)C + ClCl ⇌ C=C(C(Cl)OC=CC(C)(C)C)N(C)C + Cl	-126